## Tautomers, computed (gas phase, 298.15 K, ±0.016 eV)

tautomer A: tautomer B | ΔH (A to B) (eV) | ΔG (A to B) (eV)
- C=C(S)OCCOC: COCCOC(C)=S | -0.661 | -0.653
- C=C(S)OCOC: COCOC(C)=S | -0.574 | -0.590
- CS(=O)C=C(S)OCN: CS(=O)CC(=S)OCN | -0.630 | -0.601
- CSC=C(S)OCBr: CSCC(=S)OCBr | -0.477 | -0.459
- CSCOC(S)=CC#N: CSCOC(=S)CC#N | -0.327 | -0.319
- C=C(S)OCSC: CSCOC(C)=S | -0.627 | -0.636